Reaction enthalpies from bond strengths, computed (isolated molecules, 298.15 K, bond dissociation enthalpies in kJ/mol, ±2 kJ/mol):

COC(=O)CC(N)CC(F)(F)F + water, O → COC(=O)CC(N)CO + fluoroform, FC(F)F: ΔH 68.6 kJ/mol
  broken: C-C in COC(=O)CC(N)CC(F)(F)F 423.3, O-H in water, O 496.4
  formed: C-O in COC(=O)CC(N)CO 405.0, C-H in fluoroform, FC(F)F 446.1

COC(=O)CC(N)CC(N)=O + methane, C → CNC(=O)CC(N)CC(=O)OC + hydrogen, [H][H]: ΔH 76.2 kJ/mol
  broken: N-H in COC(=O)CC(N)CC(N)=O 481.4, C-H in methane, C 438.0
  formed: N-C in CNC(=O)CC(N)CC(=O)OC 407.8, H-H in hydrogen, [H][H] 435.4

COC(=O)CC(N)CC1CC1 + hydrogen sulfide, S → mercaptocyclopropane, SC1CC1 + COC(=O)CC(C)N: ΔH 15.7 kJ/mol
  broken: C-C in COC(=O)CC(N)CC1CC1 413.1, S-H in hydrogen sulfide, S 380.5
  formed: C-S in mercaptocyclopropane, SC1CC1 349.3, C-H in COC(=O)CC(C)N 428.6

COC(=O)CC(N)CCc1ccccc1 + ammonia, N → NCC(N)CCc1ccccc1 + methyl formate, COC=O: ΔH 65.8 kJ/mol
  broken: C-C in COC(=O)CC(N)CCc1ccccc1 398.1, N-H in ammonia, N 448.6
  formed: C-N in NCC(N)CCc1ccccc1 365.0, C-H in methyl formate, COC=O 415.9

COC(=O)CC(N)CN(C)C + hydrogen chloride, Cl → COC(=O)CC(Cl)CN(C)C + ammonia, N: ΔH -9.5 kJ/mol
  broken: C-N in COC(=O)CC(N)CN(C)C 365.0, Cl-H in hydrogen chloride, Cl 431.1
  formed: C-Cl in COC(=O)CC(Cl)CN(C)C 357.0, N-H in ammonia, N 448.6